Relaxed molecules: computed positions (Å); atoms in the order of the SMILES, hydrogens last

C=C[C@@H](CF)OC/C=C/C(F)F

atom x y z
C1 -2.884 -1.113 0.704
C2 -1.676 -1.417 1.172
C3 -0.493 -0.501 1.068
C4 0.012 -0.126 2.439
F5 0.996 0.841 2.333
O6 0.588 -1.143 0.403
C7 0.422 -1.210 -0.995
C8 0.822 0.050 -1.703
C9 1.400 1.096 -1.118
C10 1.770 2.300 -1.900
F11 1.124 3.399 -1.415
F12 3.102 2.556 -1.779
H13 -3.716 -1.796 0.799
H14 -3.071 -0.166 0.214
H15 -1.493 -2.373 1.651
H16 -0.776 0.414 0.537
H17 0.447 -0.996 2.930
H18 -0.798 0.280 3.043
H19 1.051 -2.032 -1.341
H20 -0.611 -1.466 -1.252
H21 0.622 0.072 -2.770
H22 1.622 1.112 -0.059
H23 1.538 2.218 -2.962

CC(=O)O[C@@H]1CC[C@H](C(F)(F)F)C1

atom x y z
C1 -3.198 -0.427 -0.741
C2 -1.903 0.102 -1.278
O3 -1.780 1.042 -2.019
O4 -0.864 -0.621 -0.817
C5 0.444 -0.168 -1.217
C6 1.409 -1.238 -0.745
C7 1.471 -1.008 0.765
C8 1.431 0.527 0.908
C9 0.629 0.967 2.101
F10 0.654 2.298 2.250
F11 -0.661 0.610 2.013
F12 1.103 0.435 3.237
C13 0.852 1.068 -0.421
H14 -4.018 0.169 -1.124
H15 -3.320 -1.468 -1.032
H16 -3.178 -0.386 0.346
H17 0.439 0.004 -2.290
H18 2.382 -1.053 -1.201
H19 1.085 -2.240 -1.018
H20 2.352 -1.440 1.232
H21 0.592 -1.446 1.235
H22 2.432 0.922 1.074
H23 1.623 1.604 -0.973
H24 0.021 1.754 -0.284

O=[N+]([O-])/C=C\c1ccc(F)cc1

atom x y z
O1 0.416 -0.918 2.543
N2 1.618 -0.728 2.426
O3 2.487 -1.308 3.066
C4 2.097 0.277 1.493
C5 1.460 0.714 0.403
C6 0.201 0.332 -0.244
C7 -0.469 1.320 -0.970
C8 -1.657 1.047 -1.633
C9 -2.149 -0.243 -1.584
F10 -3.290 -0.525 -2.226
C11 -1.496 -1.259 -0.906
C12 -0.321 -0.965 -0.233
H13 3.068 0.637 1.786
H14 2.000 1.505 -0.107
H15 -0.059 2.321 -1.009
H16 -2.190 1.807 -2.185
H17 -1.909 -2.256 -0.911
H18 0.191 -1.754 0.293